## Bonds broken and formed, computed (gas phase, 298.15 K, bond dissociation enthalpies in kJ/mol, ±2 kJ/mol)

CN(C)C=CP + [H][H] -> C=CP + CNC
Broken: C-N in CN(C)C=CP 396, H-H in [H][H] 435
Formed: C-H in C=CP 456, N-H in CNC 393
ΔH = 831 - 849 = -18 kJ/mol

Cc1ccc2ccc(N(C)C)nc2c1 + OO -> CN(C)c1ccc2ccc(CO)cc2n1 + O
Broken: C-H in Cc1ccc2ccc(N(C)C)nc2c1 373, O-O in OO 210
Formed: C-O in CN(C)c1ccc2ccc(CO)cc2n1 339, H-O in O 496
ΔH = 583 - 835 = -252 kJ/mol

COC(=O)c1ccc(S)nn1 + O -> Oc1ccc(S)nn1 + COC=O
Broken: C-C in COC(=O)c1ccc(S)nn1 426, O-H in O 496
Formed: C-O in Oc1ccc(S)nn1 483, C-H in COC=O 416
ΔH = 922 - 899 = 23 kJ/mol